Calculated bond lengths and angles of C[C@H](CBr)OC(=O)Cc1ccc(F)cc1 (gas phase, atoms numbered as in the SMILES, hydrogens last)

| bond | length (Å) |
| --- | --- |
| C1-C2 | 1.509 |
| C2-C3 | 1.516 |
| C3-Br4 | 1.943 |
| C2-O5 | 1.438 |
| O5-C6 | 1.344 |
| C6=O7 | 1.205 |
| C6-C8 | 1.507 |
| C8-C9 | 1.510 |
| C9:C10 | 1.392 |
| C10:C11 | 1.390 |
| C11:C12 | 1.382 |
| C12-F13 | 1.343 |
| C12:C14 | 1.383 |
| C14:C15 | 1.389 |
| C15:C9 | 1.394 |

| angle | value (degrees) |
| --- | --- |
| C1-C2-C3 | 114.2 |
| C1-C2-O5 | 106.4 |
| C3-C2-O5 | 110.6 |
| C2-C3-Br4 | 112.7 |
| C2-O5-C6 | 116.4 |
| O5-C6-O7 | 124.1 |
| O5-C6-C8 | 110.6 |
| O7-C6-C8 | 125.2 |
| C6-C8-C9 | 108.7 |
| C8-C9-C10 | 120.9 |
| C8-C9-C15 | 120.0 |
| C10-C9-C15 | 119.1 |
| C9-C10-C11 | 120.9 |
| C10-C11-C12 | 118.4 |